Isomers, computed (gas phase, 298.15 K, machine-learned potential, ±1 kJ/mol)

C17H27NO2S:

isomer: relative enthalpy (kJ/mol)
O=C(N[C@H]1C[C@H]2CCCC[C@H]2CS1)[C@@H]1C[C@H]2CCC[C@@H]2O1: 54.6
O=C(N[C@H]1C[C@H]2CCCC[C@@H]2CS1)[C@@H]1C[C@H]2CCC[C@@H]2O1: 45.3
O=C(N[C@H]1C[C@@H]2CCCC[C@H]2CS1)[C@H]1C[C@H]2CCC[C@H]2O1: 3.3
O=C(N[C@H]1C[C@H]2CCCC[C@@H]2CS1)[C@H]1C[C@@H]2CCC[C@@H]2O1: 0.0

C9H10O4S2:

CS(=O)(=O)[C@H](O)/C=C\C(=O)c1cccs1: 3.9
CS(=O)(=O)[C@H](O)/C=C/C(=O)c1cccs1: 0.0

C10H15N3O:

O/N=C/c1nc2c([nH]1)CCCCCC2: 5.2
O/N=C\c1nc2c([nH]1)CCCCCC2: 0.0

C8H16O3S:

CC(C)(C)/C=C\OCS(C)(=O)=O: 4.4
CC(C)(C)/C=C/OCS(C)(=O)=O: 0.0